**Vibrations of C/N=C(/C)C(N)=O, C4H8N2O (calculated, isolated molecules, harmonic)**

Harmonic vibrations (cm^-1): 44, 126, 165, 206, 228, 234, 274, 289, 450, 538, 586, 631, 724, 774, 947, 1045, 1089, 1102, 1131, 1150, 1224, 1383, 1408, 1447, 1484, 1486, 1492, 1515, 1624, 1720, 1762, 3021, 3042, 3099, 3111, 3118, 3159, 3597, 3740
Zero-point energy: 324 kJ/mol
Entropy at 298.15 K (vibrations below 60 cm^-1 counted as 60): 374.1 J/(mol K)
Rotational constants (GHz): 3.126, 2.503, 1.791